# Isomers, calculated (gas phase, 298.15 K)

## C8H12OS (±0.009 eV)

{"isomer": "C=CC/C=C/C(=O)CSC", "relative_enthalpy_ev": 0.000}
{"isomer": "C=CC/C=C\\C(=O)CSC", "relative_enthalpy_ev": 0.077}

## C10H12N2O (±0.01 eV)

{"isomer": "CN(/C=C/CC#N)Cc1ccco1", "relative_enthalpy_ev": 0.000}
{"isomer": "CN(/C=C\\CC#N)Cc1ccco1", "relative_enthalpy_ev": 0.149}

## C14H19N3O2S2 (±0.013 eV)

{"isomer": "CS(=O)(=O)[C@@H]1C[C@@H]2SCNC[C@H]2[C@@H]1/N=N/c1ccccc1", "relative_enthalpy_ev": 0.000}
{"isomer": "CS(=O)(=O)[C@@H]1C[C@H]2SCNC[C@@H]2[C@@H]1/N=N/c1ccccc1", "relative_enthalpy_ev": 0.012}
{"isomer": "CS(=O)(=O)[C@@H]1C[C@@H]2SCNC[C@@H]2[C@@H]1/N=N/c1ccccc1", "relative_enthalpy_ev": 0.076}

## C7H9NO5 (±0.01 eV)

{"isomer": "C=CO[C@@H](/C=C/[N+](=O)[O-])CC(=O)O", "relative_enthalpy_ev": 0.000}
{"isomer": "C=CO[C@@H](/C=C\\[N+](=O)[O-])CC(=O)O", "relative_enthalpy_ev": 0.059}

## C8H16O2 (±0.02 eV)

{"isomer": "CC(=O)OC[C@@H](C)C(C)C", "relative_enthalpy_ev": 0.000}
{"isomer": "CC(C)(C)[C@@H]1CO[C@@H](O)C1", "relative_enthalpy_ev": 0.472}
{"isomer": "CC(C)[C@@H]1CO[C@@H](CO)C1", "relative_enthalpy_ev": 0.794}
{"isomer": "CO[C@H]1C[C@@H](C)[C@H](OC)C1", "relative_enthalpy_ev": 1.400}

## C8H12N2O (±0.009 eV)

{"isomer": "C[C@@H](C/C=N/O)c1cc[nH]c1", "relative_enthalpy_ev": 0.000}
{"isomer": "C[C@@H](C/C=N\\O)c1cc[nH]c1", "relative_enthalpy_ev": 0.019}